# Reaction energies, calculated (isolated molecules, 298.15 K, from a machine-learned potential, ±0.03 eV)

reaction	reaction enthalpy (eV)	Gibbs energy of reaction (eV)
CSCC(F)CC#N + methane (C) ⇌ CCSC + N#CCCF	0.327	0.210
CSCC(F)CC#N + water (O) ⇌ CSCC(F)CC(N)=O	-0.818	-0.308
CSCC(F)CC#N + hydrogen peroxide (OO) ⇌ CS(=O)CC(F)CC#N + water (O)	-2.227	-2.155
CSCC(F)CC#N + chlorine (ClCl) ⇌ CSC(Cl)C(F)CC#N + hydrogen chloride (Cl)	-1.142	-1.125
CSCC(F)CC#N + methane (C) ⇌ acetonitrile (CC#N) + CSCC(C)F	0.015	-0.054
CSCC(F)CC#N + chlorine (ClCl) ⇌ N#CCC(F)CSCCl + hydrogen chloride (Cl)	-1.180	-1.137